Bond strengths (computed, isolated molecules, 298.15 K, from a machine-learned potential, ±0.5 kcal/mol):

**CC(C)c1oc(C#N)cc1C(C)(C)C**

bond	radicals formed	bond dissociation enthalpy (kcal/mol)
C-C	methyl radical ([CH3]) + C[CH]c1oc(C#N)cc1C(C)(C)C	72.6
C-C	C[C](C)c1cc(C#N)oc1C(C)C + methyl radical ([CH3])	78.4
C-H	C[C](C)c1oc(C#N)cc1C(C)(C)C + hydrogen atom ([H])	87.6
C-H	[CH2]C(C)(C)c1cc(C#N)oc1C(C)C + hydrogen atom ([H])	101.5
C-H	[CH2]C(C)c1oc(C#N)cc1C(C)(C)C + hydrogen atom ([H])	102.8
C-C	CC(C)c1[c]cc(C#N)o1 + tert-butyl radical (C[C](C)C)	106.3
C-C	isopropyl radical (C[CH]C) + CC(C)(C)c1[c]oc(C#N)c1	109.8
C-H	CC(C)c1oc(C#N)[c]c1C(C)(C)C + hydrogen atom ([H])	119.8
C-C	CC(C)c1o[c]cc1C(C)(C)C + [C]#N	139.7

**CC(C)c1oc(C2CC2)cc1N**

bond	radicals formed	bond dissociation enthalpy (kcal/mol)
C-C	methyl radical ([CH3]) + C[CH]c1oc(C2CC2)cc1N	70.4
C-H	C[C](C)c1oc(C2CC2)cc1N + hydrogen atom ([H])	81.7
N-H	CC(C)c1oc(C2CC2)cc1[NH] + hydrogen atom ([H])	84.5
C-H	CC(C)c1oc([C]2CC2)cc1N + hydrogen atom ([H])	95.0
C-H	[CH2]C(C)c1oc(C2CC2)cc1N + hydrogen atom ([H])	102.3
C-C	isopropyl radical (C[CH]C) + Nc1[c]oc(C2CC2)c1	105.8
C-N	CC(C)c1[c]cc(C2CC2)o1 + amino radical ([NH2])	106.4
C-H	CC(C)c1oc(C2[CH]C2)cc1N + hydrogen atom ([H])	108.5
C-H	CC(C)c1oc(C2CC2)[c]c1N + hydrogen atom ([H])	119.9
C-C	CC(C)c1o[c]cc1N + [CH]1CC1	121.2

**CC(C)c1oc(Cl)cc1Cl**

bond	radicals formed	bond dissociation enthalpy (kcal/mol)
C-C	methyl radical ([CH3]) + C[CH]c1oc(Cl)cc1Cl	72.7
C-H	C[C](C)c1oc(Cl)cc1Cl + hydrogen atom ([H])	83.9
C-Cl	CC(C)c1o[c]cc1Cl + chlorine atom ([Cl])	100.9
C-Cl	CC(C)c1[c]cc(Cl)o1 + chlorine atom ([Cl])	101.2
C-H	[CH2]C(C)c1oc(Cl)cc1Cl + hydrogen atom ([H])	102.7
C-C	isopropyl radical (C[CH]C) + Clc1[c]oc(Cl)c1	114.2
C-H	CC(C)c1oc(Cl)[c]c1Cl + hydrogen atom ([H])	122.4